Bonds broken and formed (calculated, isolated molecules, 298.15 K, bond dissociation enthalpies in kJ/mol, from a machine-learned potential, ±2 kJ/mol)

C=CCNS(=O)(=O)CC=C + O → C=CO + C=CCNS(C)(=O)=O
Broken: C-C in C=CCNS(=O)(=O)CC=C 432.9, O-H in O 496.4
Formed: C-O in C=CO 458.8, C-H in C=CCNS(C)(=O)=O 433.2
ΔH = 929.3 - 892.0 = 37.3 kJ/mol

CC(=O)Oc1cc(C2CC2)no1 + ClCl → ClC1CC1 + CC(=O)Oc1cc(Cl)no1
Broken: C-C in CC(=O)Oc1cc(C2CC2)no1 496.9, Cl-Cl in ClCl 242.0
Formed: C-Cl in ClC1CC1 383.8, C-Cl in CC(=O)Oc1cc(Cl)no1 408.7
ΔH = 738.9 - 792.5 = -53.6 kJ/mol

CC(=O)Nc1c[nH]c(N)n1 + S → CC(=O)NS + Nc1ncc[nH]1
Broken: N-C in CC(=O)Nc1c[nH]c(N)n1 495.3, S-H in S 380.5
Formed: N-S in CC(=O)NS 303.6, C-H in Nc1ncc[nH]1 492.7
ΔH = 875.8 - 796.3 = 79.5 kJ/mol